# Calculated geometry and vibrations of Cc1cccc2c1C[C@@H](NO)[C@@H]2C(C)C, C13H19NO (isolated molecules, Å, at the energy minimum)

Frequencies (harmonic, cm-1): 55, 66, 84, 102, 118, 145, 170, 220, 228, 257, 268, 271, 277, 303, 314, 342, 401, 455, 490, 504, 507, 556, 579, 632, 658, 720, 775, 816, 838, 848, 872, 914, 924, 928, 936, 958, 980, 986, 1001, 1034, 1043, 1046, 1060, 1093, 1109, 1144, 1158, 1179, 1197, 1206, 1218, 1249, 1268, 1291, 1295, 1304, 1334, 1339, 1349, 1372, 1380, 1395, 1409, 1417, 1424, 1473, 1484, 1492, 1494, 1498, 1503, 1510, 1514, 1514, 1517, 1643, 1647, 3016, 3028, 3028, 3032, 3034, 3036, 3090, 3093, 3096, 3101, 3106, 3110, 3112, 3126, 3168, 3175, 3196, 3444, 3839
Zero-point energy: 783.1 kJ/mol
Entropy at 298.15 K (vibrations below 60 cm^-1 counted as 60): 507.0 J/(mol K)
Rotational constants (GHz): 0.761, 0.508, 0.381

34
Cc1cccc2c1C[C@@H](NO)[C@@H]2C(C)C C13H19NO
C -0.36 -3.47 -1.14
C -0.24 -2.55 0.05
C -0.07 -3.04 1.34
C 0.05 -2.19 2.43
C -0.00 -0.81 2.26
C -0.17 -0.31 0.97
C -0.29 -1.17 -0.12
C -0.45 -0.39 -1.39
C -0.76 1.04 -0.91
N -2.20 1.32 -0.83
O -2.77 1.05 -2.13
C -0.22 1.14 0.54
C 1.14 1.84 0.67
C 1.02 3.34 0.42
C 2.21 1.22 -0.22
H -1.32 -3.34 -1.63
H 0.41 -3.25 -1.88
H -0.26 -4.51 -0.84
H -0.02 -4.11 1.49
H 0.18 -2.60 3.42
H 0.09 -0.14 3.11
H -1.24 -0.76 -2.04
H 0.48 -0.41 -1.98
H -0.33 1.80 -1.56
H -2.61 0.61 -0.24
H -3.19 1.89 -2.34
H -0.94 1.70 1.14
H 1.45 1.70 1.71
H 0.28 3.79 1.08
H 1.97 3.84 0.58
H 0.71 3.54 -0.61
H 3.18 1.68 -0.01
H 1.99 1.40 -1.28
H 2.30 0.15 -0.06